Acidities, computed (gas phase, 298.15 K, ±0.02 eV)

**CN(C)CC=CCC=O**

ion formed: atom | deprotonation enthalpy (eV)
- CN(C)CC=C[CH-]C=O: C | 15.160

**C=CCOC(=O)NCCc1ccccc1**

- C=CCOC(=O)[N-]CCc1ccccc1: N | 15.435

**COC(=O)c1cc(C(C)=O)no1**

- [CH2-]C(=O)c1cc(C(=O)OC)on1: C | 15.362

**CC(=O)NN1CCC(C2CC2)C1**

- CC(=O)[N-]N1CCC(C2CC2)C1: N | 15.379
- [CH2-]C(=O)NN1CCC(C2CC2)C1: C | 16.137